**Geometry and vibrations, computed (isolated molecules, Å, at the energy minimum)**

**CP(C)(=O)Cc1ccncc1, C8H12NOP**

23
C8H12NOP
C 3.174 0.045 0.110
H -1.942 -1.119 2.200
P -1.274 0.708 0.827
H 3.969 0.464 0.713
O -0.608 1.556 1.835
C -0.438 0.729 -0.791
H 0.485 -1.545 -2.029
H -0.367 -1.407 1.445
H -1.058 0.218 -1.530
H 2.746 -2.525 -1.817
H -1.854 -1.621 0.495
C -1.374 -1.031 1.275
H -3.423 0.545 -0.286
C 1.937 0.674 0.058
H -2.959 2.225 0.075
H -3.546 1.176 1.371
C 1.227 -1.063 -1.406
C 0.928 0.112 -0.723
H 1.750 1.569 0.634
N 3.470 -1.081 -0.546
H -0.374 1.783 -1.072
C 2.497 -1.613 -1.288
C -2.964 1.203 0.451

Harmonic vibrations (cm^-1): 37, 54, 86, 173, 188, 199, 215, 241, 272, 316, 354, 385, 386, 496, 578, 671, 678, 727, 746, 757, 796, 822, 844, 864, 888, 899, 930, 953, 980, 1004, 1010, 1094, 1100, 1140, 1214, 1242, 1252, 1261, 1278, 1326, 1337, 1371, 1444, 1450, 1457, 1461, 1465, 1476, 1531, 1608, 1646, 3042, 3043, 3045, 3100, 3136, 3139, 3141, 3145, 3168, 3176, 3186, 3206
Zero-point energy: 492 kJ/mol
Entropy at 298.15 K (vibrations below 60 cm^-1 counted as 60): 443.0 J/(mol K)
Rotational constants (GHz): 2.226, 0.567, 0.529

**C[S@](=O)CP(C)(C)=O, C4H11O2PS**

19
C4H11O2PS
H 1.789 -0.716 -2.151
H -1.558 -2.357 -0.547
H 0.530 1.697 3.263
H 0.141 -0.593 -2.812
P 0.167 -0.741 -0.390
H -2.110 -0.790 -1.184
H 1.146 1.455 -0.511
C -1.544 -1.279 -0.392
H 0.755 -2.149 -2.215
O 1.009 -1.333 0.669
C 0.820 1.332 2.281
C 0.764 -1.071 -2.058
C 0.132 1.084 -0.347
S -0.492 1.852 1.175
O -1.719 1.116 1.567
H -1.985 -1.028 0.569
H 0.913 0.249 2.263
H 1.748 1.810 1.968
H -0.508 1.463 -1.146

Harmonic vibrations (cm^-1): 47, 120, 158, 173, 192, 200, 222, 224, 273, 301, 326, 345, 352, 471, 634, 684, 705, 732, 747, 788, 858, 882, 924, 960, 961, 988, 1097, 1128, 1202, 1247, 1326, 1338, 1344, 1410, 1452, 1456, 1460, 1466, 1470, 1475, 3042, 3043, 3045, 3047, 3109, 3134, 3138, 3143, 3147, 3163, 3166
Zero-point energy: 397 kJ/mol
Entropy at 298.15 K (vibrations below 60 cm^-1 counted as 60): 424.1 J/(mol K)
Rotational constants (GHz): 2.420, 1.002, 0.926

**C[Si](C)(C)CP(C)(C)=O, C6H17OPSi**

26
C6H17OPSi
C 0.411 1.041 2.393
C -2.265 0.168 0.108
H -2.388 -0.318 1.078
H 0.668 1.985 2.872
Si -0.900 -0.611 -0.898
H -1.450 -2.963 -0.300
C -0.667 0.306 -2.499
H -0.525 -2.892 -1.800
H -0.334 1.322 -2.291
H 3.459 0.889 0.128
H -2.239 -2.487 -1.803
H 0.726 -1.348 0.853
H -0.671 0.983 2.297
P 1.159 1.011 0.752
C 0.733 -0.594 0.061
C -1.315 -2.404 -1.228
H -3.214 0.081 -0.424
H 0.765 0.214 3.008
H -2.068 1.228 0.271
H 1.522 -0.874 -0.643
H 0.081 -0.180 -3.127
H 3.196 0.107 1.702
H 3.229 1.881 1.575
O 0.755 2.149 -0.102
H -1.599 0.349 -3.063
C 2.931 0.959 1.078

Harmonic vibrations (cm^-1): 44, 77, 114, 159, 163, 167, 174, 179, 192, 210, 213, 219, 228, 250, 264, 291, 348, 406, 597, 639, 664, 683, 703, 705, 714, 740, 766, 776, 792, 843, 861, 869, 875, 886, 922, 957, 1053, 1112, 1237, 1285, 1287, 1294, 1323, 1334, 1409, 1455, 1456, 1461, 1463, 1465, 1467, 1469, 1475, 1480, 1484, 3024, 3024, 3026, 3028, 3042, 3046, 3085, 3104, 3106, 3108, 3109, 3117, 3126, 3134, 3138, 3141, 3149
Zero-point energy: 575 kJ/mol
Entropy at 298.15 K (vibrations below 60 cm^-1 counted as 60): 490.8 J/(mol K)
Rotational constants (GHz): 1.825, 0.709, 0.691

**Cc1ccc(CP(C)(C)=O)cc1, C10H15OP**

27
C10H15OP
H 3.986 -0.967 1.823
H 4.717 0.050 0.588
H -3.404 -0.928 1.476
C 2.088 -0.334 -0.897
H 0.486 0.050 -2.265
C 0.849 0.185 -1.254
C -2.276 -1.226 -1.352
C 1.813 0.528 1.315
O -3.974 0.881 -0.844
H -1.648 -0.643 1.545
C 0.069 0.880 -0.331
H -0.008 1.591 1.692
H -3.068 -1.953 -1.182
H -1.533 2.305 -0.136
H 2.674 -0.870 -1.632
P -2.688 0.274 -0.446
H 4.200 -1.582 0.182
C -1.286 1.407 -0.705
C 0.573 1.047 0.959
H -2.791 0.673 1.906
C -2.611 -0.205 1.288
C 2.591 -0.172 0.394
H -1.327 1.679 -1.762
H 2.181 0.672 2.322
H -1.321 -1.642 -1.034
H -2.240 -0.998 -2.416
C 3.946 -0.701 0.769

Harmonic vibrations (cm^-1): 25, 32, 63, 73, 156, 182, 210, 212, 222, 280, 296, 310, 347, 356, 380, 415, 478, 535, 651, 657, 719, 738, 758, 762, 777, 840, 850, 854, 863, 909, 918, 954, 965, 985, 1008, 1041, 1065, 1119, 1147, 1202, 1204, 1238, 1249, 1278, 1322, 1322, 1334, 1347, 1418, 1443, 1454, 1458, 1459, 1469, 1476, 1497, 1502, 1555, 1621, 1665, 3040, 3043, 3044, 3046, 3101, 3106, 3128, 3138, 3139, 3140, 3143, 3165, 3166, 3181, 3184
Zero-point energy: 595 kJ/mol
Entropy at 298.15 K (vibrations below 60 cm^-1 counted as 60): 481.0 J/(mol K)
Rotational constants (GHz): 2.002, 0.416, 0.396

**C=C(C)CS, C4H8S**

13
C4H8S
H 1.092 -0.148 1.638
H -1.796 -0.269 0.790
S 0.413 -2.232 0.816
H 1.967 -0.516 0.150
H -0.341 1.400 -1.943
H -1.119 1.224 1.420
C -1.284 0.650 0.506
H -1.932 1.226 -0.150
H 1.300 0.553 -1.822
C 0.344 0.788 -1.372
H 0.348 -2.506 -0.491
C 0.023 0.340 -0.156
C 0.985 -0.512 0.615

Harmonic vibrations (cm^-1): 87, 180, 200, 233, 387, 416, 505, 670, 756, 804, 844, 917, 984, 1001, 1048, 1075, 1199, 1272, 1328, 1414, 1449, 1476, 1490, 1505, 1702, 2705, 3033, 3058, 3099, 3124, 3134, 3142, 3231
Zero-point energy: 284 kJ/mol
Entropy at 298.15 K (vibrations below 60 cm^-1 counted as 60): 335.6 J/(mol K)
Rotational constants (GHz): 6.889, 2.412, 2.047

**CC(C)(C)CS, C5H12S**

18
C5H12S
H 0.497 0.509 1.937
C -1.181 1.048 -0.153
H 0.084 -0.061 -2.312
C 0.749 0.220 -1.494
H -0.864 2.081 -0.297
H 1.853 -0.140 1.002
C -0.402 -1.339 0.019
C 0.990 0.528 0.966
S -1.323 -1.760 1.526
H -1.727 0.983 0.787
H 1.088 1.241 -1.671
H 0.464 -1.997 -0.048
H -0.290 -1.719 2.372
H -1.079 -1.612 -0.793
H 1.356 1.541 0.797
H 1.620 -0.435 -1.524
C 0.030 0.122 -0.148
H -1.865 0.788 -0.964

Harmonic vibrations (cm^-1): 106, 201, 218, 240, 271, 289, 321, 329, 386, 404, 467, 709, 765, 800, 933, 954, 955, 961, 964, 1049, 1069, 1188, 1229, 1290, 1316, 1324, 1400, 1402, 1426, 1463, 1485, 1492, 1495, 1511, 1514, 1526, 2711, 3023, 3025, 3030, 3048, 3098, 3099, 3100, 3105, 3106, 3112, 3121
Zero-point energy: 419 kJ/mol
Entropy at 298.15 K (vibrations below 60 cm^-1 counted as 60): 363.3 J/(mol K)
Rotational constants (GHz): 4.367, 1.703, 1.697